# Enthalpies of isomers, calculated (gas phase, 298.15 K)

## C8H15ClO (±1.9 kJ/mol)

isomer                       ΔH relative to the lowest isomer listed (kJ/mol)
OCC[C@@H](CCCl)C1CC1         117
CC(C)(C)C[C@@H](Cl)CC=O      23
CC(C)[C@@H]1CCC[C@@H](Cl)O1  2
OC[C@H]1CC[C@H](CCl)CC1      0

## C7H14OS (±0.8 kJ/mol)

isomer                          ΔH relative to the lowest isomer listed (kJ/mol)
CC(C)[C@@H]1C[C@H]1[S@](C)=O    0
CC(C)[C@@H]1C[C@H]1[S@@](C)=O   0
CC(C)[C@@H]1C[C@@H]1[S@@](C)=O  7
CC(C)[C@@H]1C[C@@H]1[S@](C)=O   8

## C8H14NOP (±0.9 kJ/mol)

isomer                ΔH relative to the lowest isomer listed (kJ/mol)
C=CC/C=N\C(=O)CP(C)C  4
C=CC/C=N/C(=O)CP(C)C  0

## C9H17NO2 (±0.9 kJ/mol)

isomer                    ΔH relative to the lowest isomer listed (kJ/mol)
CC(C)/C(O)=C/C(=O)CN(C)C  0
CC(C)/C(O)=C\C(=O)CN(C)C  44

## C13H10N2 (±3 kJ/mol)

isomer                               ΔH relative to the lowest isomer listed (kJ/mol)
C#CC/N=C/C=C/c1ccc(C#N)cc1           127
N#Cc1ccc(/C=C/[C@@H]2C[C@H]2C#N)cc1  0

## C14H20N4O5S (±4 kJ/mol)

isomer                                                              ΔH relative to the lowest isomer listed (kJ/mol)
Cc1nocc1[C@@](CO)(NC(=O)[C@@H]1CSC[C@@H](/C=N/O)C1)C(N)=O           108
O=C(Oc1cncnc1S(=O)(=O)[C@@H]1CCCCN1)[C@@H]1CNCOC1                   63
O=C[C@@H]1CC[C@@H]2NCC[C@]2(C(=O)OCNS(=O)(=O)c2cc[nH]n2)C1          0
C#C[C@@H]1C[C@@H]2C[C@H](N(C)C)O[C@@H]2[C@H](CCS(=O)(=O)c2nnon2)O1  529

## C12H17ClN2O4S3 (±1.3 kJ/mol)

isomer                                                    ΔH relative to the lowest isomer listed (kJ/mol)
CS(=O)(=O)[C@@H]1[C@H](CO)CS[C@@]1(CCO)/C(Cl)=N\c1cscn1   34
CS(=O)(=O)[C@@H]1[C@@H](CO)CS[C@]1(CCO)/C(Cl)=N/c1cscn1   0
CS(=O)(=O)[C@@H]1[C@@H](CO)CS[C@@]1(CCO)/C(Cl)=N\c1cscn1  38
CS(=O)(=O)[C@@H]1[C@@H](CO)CS[C@]1(CCO)/C(Cl)=N\c1cscn1   49

## C11H14FNO2 (±3 kJ/mol)

isomer                                 ΔH relative to the lowest isomer listed (kJ/mol)
CC(C)[C@@H](F)Cc1ccc([N+](=O)[O-])cc1  264
COCCN(C=O)Cc1ccc(F)cc1                 88
CO/C(COc1ccccc1)=N/CCF                 155
CC(=O)OC[C@@H](CN)c1ccc(F)cc1          14
CC(=O)O[C@@H](CN)Cc1ccc(F)cc1          0